Bond dissociation enthalpy by substituent, computed (gas phase, 298.15 K, ±2 kJ/mol)

substituent,molecule,product,bond dissociation enthalpy (kJ/mol)
acetamido,CC(=O)NCC(=O)Nc1cccc(C)c1,CC(=O)NCC(=O)Nc1cc[c]c(C)c1 + [H],473.5
carbamoyl,Cc1cccc(NC(=O)CC(N)=O)c1,Cc1[c]ccc(NC(=O)CC(N)=O)c1 + [H],473.5
aminomethyl,Cc1cccc(NC(=O)CCN)c1,Cc1[c]ccc(NC(=O)CCN)c1 + [H],473.7
benzyl,Cc1cccc(NC(=O)CCc2ccccc2)c1,Cc1[c]ccc(NC(=O)CCc2ccccc2)c1 + [H],473.7
formyl,Cc1cccc(NC(=O)CC=O)c1,Cc1[c]ccc(NC(=O)CC=O)c1 + [H],473.7
methylthio,CSCC(=O)Nc1cccc(C)c1,CSCC(=O)Nc1cc[c]c(C)c1 + [H],473.7
amino,Cc1cccc(NC(=O)CN)c1,Cc1[c]ccc(NC(=O)CN)c1 + [H],473.8
acetyl,CC(=O)CC(=O)Nc1cccc(C)c1,CC(=O)CC(=O)Nc1cc[c]c(C)c1 + [H],473.8
carboxy,Cc1cccc(NC(=O)CC(=O)O)c1,Cc1[c]ccc(NC(=O)CC(=O)O)c1 + [H],473.9
phenyl,Cc1cccc(NC(=O)Cc2ccccc2)c1,Cc1[c]ccc(NC(=O)Cc2ccccc2)c1 + [H],473.9
H,CC(=O)Nc1cccc(C)c1,CC(=O)Nc1cc[c]c(C)c1 + [H],473.9
mercapto,Cc1cccc(NC(=O)CS)c1,Cc1[c]ccc(NC(=O)CS)c1 + [H],473.9
dimethylamino,Cc1cccc(NC(=O)CN(C)C)c1,Cc1[c]ccc(NC(=O)CN(C)C)c1 + [H],473.9
acetoxy,CC(=O)OCC(=O)Nc1cccc(C)c1,CC(=O)OCC(=O)Nc1cc[c]c(C)c1 + [H],473.9
methoxy,COCC(=O)Nc1cccc(C)c1,COCC(=O)Nc1cc[c]c(C)c1 + [H],474.0
methoxycarbonyl,COC(=O)CC(=O)Nc1cccc(C)c1,COC(=O)CC(=O)Nc1cc[c]c(C)c1 + [H],474.0
ethynyl,C#CCC(=O)Nc1cccc(C)c1,C#CCC(=O)Nc1cc[c]c(C)c1 + [H],474.0
ethyl,CCCC(=O)Nc1cccc(C)c1,CCCC(=O)Nc1cc[c]c(C)c1 + [H],474.0
cyclopropyl,Cc1cccc(NC(=O)CC2CC2)c1,Cc1[c]ccc(NC(=O)CC2CC2)c1 + [H],474.0
tert-butyl,Cc1cccc(NC(=O)CC(C)(C)C)c1,Cc1[c]ccc(NC(=O)CC(C)(C)C)c1 + [H],474.1
vinyl,C=CCC(=O)Nc1cccc(C)c1,C=CCC(=O)Nc1cc[c]c(C)c1 + [H],474.2
methylsulfonyl,Cc1cccc(NC(=O)CS(C)(=O)=O)c1,Cc1[c]ccc(NC(=O)CS(C)(=O)=O)c1 + [H],474.2
bromo,Cc1cccc(NC(=O)CBr)c1,Cc1[c]ccc(NC(=O)CBr)c1 + [H],474.2
methyl,CCC(=O)Nc1cccc(C)c1,CCC(=O)Nc1cc[c]c(C)c1 + [H],474.2
isopropyl,Cc1cccc(NC(=O)CC(C)C)c1,Cc1[c]ccc(NC(=O)CC(C)C)c1 + [H],474.2
fluoro,Cc1cccc(NC(=O)CF)c1,Cc1[c]ccc(NC(=O)CF)c1 + [H],474.2
chloro,Cc1cccc(NC(=O)CCl)c1,Cc1[c]ccc(NC(=O)CCl)c1 + [H],474.3
cyano,Cc1cccc(NC(=O)CC#N)c1,Cc1[c]ccc(NC(=O)CC#N)c1 + [H],474.4
trifluoromethyl,Cc1cccc(NC(=O)CC(F)(F)F)c1,Cc1[c]ccc(NC(=O)CC(F)(F)F)c1 + [H],474.4
nitro,Cc1cccc(NC(=O)C[N+](=O)[O-])c1,Cc1[c]ccc(NC(=O)C[N+](=O)[O-])c1 + [H],474.5
hydroxymethyl,Cc1cccc(NC(=O)CCO)c1,Cc1[c]ccc(NC(=O)CCO)c1 + [H],474.6
hydroxy,Cc1cccc(NC(=O)CO)c1,Cc1[c]ccc(NC(=O)CO)c1 + [H],474.7

substituent,molecule,product,bond dissociation enthalpy (kJ/mol)
dimethylamino,CN(C)c1ccccc1-c1ccccc1,CN(C)c1c[c]ccc1-c1ccccc1 + [H],469.7
tert-butyl,CC(C)(C)c1ccccc1-c1ccccc1,CC(C)(C)c1c[c]ccc1-c1ccccc1 + [H],470.2
isopropyl,CC(C)c1ccccc1-c1ccccc1,CC(C)c1c[c]ccc1-c1ccccc1 + [H],470.7
cyclopropyl,c1ccc(-c2ccccc2C2CC2)cc1,[c]1ccc(-c2ccccc2)c(C2CC2)c1 + [H],470.9
methyl,Cc1ccccc1-c1ccccc1,Cc1c[c]ccc1-c1ccccc1 + [H],471.1
methoxy,COc1ccccc1-c1ccccc1,COc1c[c]ccc1-c1ccccc1 + [H],471.1
amino,Nc1ccccc1-c1ccccc1,Nc1c[c]ccc1-c1ccccc1 + [H],471.2
ethyl,CCc1ccccc1-c1ccccc1,CCc1c[c]ccc1-c1ccccc1 + [H],471.3
acetamido,CC(=O)Nc1ccccc1-c1ccccc1,CC(=O)Nc1c[c]ccc1-c1ccccc1 + [H],471.3
aminomethyl,NCc1ccccc1-c1ccccc1,NCc1c[c]ccc1-c1ccccc1 + [H],471.3
methylthio,CSc1ccccc1-c1ccccc1,CSc1c[c]ccc1-c1ccccc1 + [H],471.8
hydroxymethyl,OCc1ccccc1-c1ccccc1,OCc1c[c]ccc1-c1ccccc1 + [H],471.8
hydroxy,Oc1ccccc1-c1ccccc1,Oc1c[c]ccc1-c1ccccc1 + [H],471.9
vinyl,C=Cc1ccccc1-c1ccccc1,C=Cc1c[c]ccc1-c1ccccc1 + [H],472.0
phenyl,c1ccc(-c2ccccc2-c2ccccc2)cc1,[c]1ccc(-c2ccccc2)c(-c2ccccc2)c1 + [H],472.0
mercapto,Sc1ccccc1-c1ccccc1,Sc1c[c]ccc1-c1ccccc1 + [H],472.3
bromo,Brc1ccccc1-c1ccccc1,Brc1c[c]ccc1-c1ccccc1 + [H],472.6
H,c1ccc(-c2ccccc2)cc1,[c]1ccc(-c2ccccc2)cc1 + [H],472.7
acetyl,CC(=O)c1ccccc1-c1ccccc1,CC(=O)c1c[c]ccc1-c1ccccc1 + [H],472.9
formyl,O=Cc1ccccc1-c1ccccc1,O=Cc1c[c]ccc1-c1ccccc1 + [H],472.9
chloro,Clc1ccccc1-c1ccccc1,Clc1c[c]ccc1-c1ccccc1 + [H],473.2
carbamoyl,NC(=O)c1ccccc1-c1ccccc1,NC(=O)c1c[c]ccc1-c1ccccc1 + [H],473.2
ethynyl,C#Cc1ccccc1-c1ccccc1,C#Cc1c[c]ccc1-c1ccccc1 + [H],473.4
acetoxy,CC(=O)Oc1ccccc1-c1ccccc1,CC(=O)Oc1c[c]ccc1-c1ccccc1 + [H],473.4
methoxycarbonyl,COC(=O)c1ccccc1-c1ccccc1,COC(=O)c1c[c]ccc1-c1ccccc1 + [H],473.7
fluoro,Fc1ccccc1-c1ccccc1,Fc1c[c]ccc1-c1ccccc1 + [H],473.8
carboxy,O=C(O)c1ccccc1-c1ccccc1,O=C(O)c1c[c]ccc1-c1ccccc1 + [H],474.1
methylsulfonyl,CS(=O)(=O)c1ccccc1-c1ccccc1,CS(=O)(=O)c1c[c]ccc1-c1ccccc1 + [H],474.3
trifluoromethyl,FC(F)(F)c1ccccc1-c1ccccc1,FC(F)(F)c1c[c]ccc1-c1ccccc1 + [H],474.5
cyano,N#Cc1ccccc1-c1ccccc1,N#Cc1c[c]ccc1-c1ccccc1 + [H],475.5
nitro,O=[N+]([O-])c1ccccc1-c1ccccc1,O=[N+]([O-])c1c[c]ccc1-c1ccccc1 + [H],475.9

substituent,molecule,product,bond dissociation enthalpy (kJ/mol)
tert-butyl,CC(CCC(C)(C)C)P(=O)(O)O,[CH2]C(CCC(C)(C)C)P(=O)(O)O + [H],421.2
H,CCC(C)P(=O)(O)O,[CH2]C(CC)P(=O)(O)O + [H],421.7
mercapto,CC(CCS)P(=O)(O)O,[CH2]C(CCS)P(=O)(O)O + [H],421.8
chloro,CC(CCCl)P(=O)(O)O,[CH2]C(CCCl)P(=O)(O)O + [H],423.2
dimethylamino,CC(CCN(C)C)P(=O)(O)O,[CH2]C(CCN(C)C)P(=O)(O)O + [H],423.4
ethynyl,C#CCCC(C)P(=O)(O)O,C#CCCC([CH2])P(=O)(O)O + [H],424.3
cyano,CC(CCC#N)P(=O)(O)O,[CH2]C(CCC#N)P(=O)(O)O + [H],425.9